# Computed electron affinities of radicals (isolated molecules, 298.15 K, machine-learned potential, ±0.02 eV)

radical	anion	electron affinity (eV)
C=CC1=CC(C(C)(C)C)=N[N]1	C=Cc1cc(C(C)(C)C)n[n-]1	2.773